**Bonds broken and formed (computed, gas phase, 298.15 K, bond dissociation enthalpies in kcal/mol, ±0.6 kcal/mol)**

CC(C)(Cc1ccccc1)C(=O)O + hydrogen fluoride, F → fluoromethane, CF + CC(Cc1ccccc1)C(=O)O; broken C-C in CC(C)(Cc1ccccc1)C(=O)O 79.6, F-H in hydrogen fluoride, F 136.3; formed C-F in fluoromethane, CF 110.3, C-H in CC(Cc1ccccc1)C(=O)O 90.2; ΔH 215.9 - 200.5 = 15.4 kcal/mol